Proton affinities, calculated (gas phase, 298.15 K, machine-learned potential, ±2 kJ/mol):

CP(C)N1CCCOC1:

ion formed	atom	proton affinity (kJ/mol)
C[PH+](C)N1CCCOC1	P	971.6
CP(C)[NH+]1CCCOC1	N	942.2

CP(C)Nc1ncco1:

ion formed	atom	proton affinity (kJ/mol)
CP(C)Nc1[nH+]cco1	N	955.3
C[PH+](C)Nc1ncco1	P	939.9
CP(C)[NH2+]c1ncco1	N	850.4

CP(C)OC1CCOC1:

ion formed	atom	proton affinity (kJ/mol)
C[PH+](C)OC1CCOC1	P	977.0
CP(C)OC1CC[OH+]C1	O	840.5
CP(C)[OH+]C1CCOC1	O	840.0

CP(C)Oc1ncno1:

ion formed	atom	proton affinity (kJ/mol)
C[PH+](C)Oc1ncno1	P	890.5
CP(C)Oc1[nH+]cno1	N	879.1
CP(C)Oc1nc[nH+]o1	N	851.8
CP(C)[OH+]c1ncno1	O	714.9

CP(C)Oc1nnns1:

ion formed	atom	proton affinity (kJ/mol)
C[PH+](C)Oc1nnns1	P	890.5
CP(C)Oc1[nH+]nns1	N	882.3
CP(C)Oc1n[nH+]ns1	N	870.9
CP(C)Oc1nn[nH+]s1	N	852.2
CP(C)[OH+]c1nnns1	O	704.3

CP(C)Sc1nnno1:

ion formed	atom	proton affinity (kJ/mol)
C[PH+](C)Sc1nnno1	P	867.4
CP(C)Sc1[nH+]nno1	N	855.4
CP(C)Sc1n[nH+]no1	N	798.0
CP(C)Sc1nn[nH+]o1	N	764.8
CP(C)[SH+]c1nnno1	S	731.7